## Computed heats of reaction (isolated molecules, 298.15 K, machine-learned potential, ±0.02 eV)

| reaction | reaction enthalpy (eV) |
| --- | --- |
| [SiH3]C=CP + hydrogen ([H][H]) -> [SiH3]CCP | -1.250 |
| [SiH3]C=CP + hydrogen chloride (Cl) -> [SiH3]CC(P)Cl | -0.564 |
| [SiH3]C=CP + hydrogen bromide (Br) -> [SiH3]C(Br)CP | -0.674 |
| [SiH3]C=CP + water (O) -> OC([SiH3])CP | -0.225 |
| [SiH3]C=CP + 1,3-butadiene (C=CC=C) -> [SiH3]C1CC=CCC1P | -1.577 |
| [SiH3]C=CP + hydrogen chloride (Cl) -> [SiH3]C(Cl)CP | -0.546 |
| [SiH3]C=CP + bromine (BrBr) -> [SiH3]C(Br)C(P)Br | -1.097 |
| [SiH3]C=CP + hydrogen bromide (Br) -> [SiH3]CC(P)Br | -0.668 |
| NCCN(C=O)CC=O + hydrogen peroxide (OO) -> NCCN(CC=O)C(=O)O + water (O) | -3.526 |
| NCCN(C=O)CC=O + methane (C) -> formaldehyde (C=O) + CCN(C=O)CCN | 0.467 |
| NCCN(C=O)CC=O + methanol (CO) -> COC(O)CN(C=O)CCN | -0.584 |
| NCCN(C=O)CC=O + hydrogen ([H][H]) -> NCCN(C=O)CCO | -0.726 |
| NCCN(C=O)CC=O + water (O) -> NCCN(C=O)CC(O)O | -0.519 |
| NCCN(C=O)CC=O + hydrogen cyanide (C#N) -> N#CC(O)CN(C=O)CCN | -0.705 |
| NCCN(C=O)CC=O + chlorine (ClCl) -> NCCN(C=O)C(Cl)C=O + hydrogen chloride (Cl) | -1.187 |
| NCCN(C=O)CC=O + methane (C) -> acetaldehyde (CC=O) + CN(C=O)CCN | 0.185 |